# Geometry and vibrations, computed (gas phase, Å, at the energy minimum)

## COCNS(=O)(=O)c1cccc(Cl)c1, C8H10ClNO3S

Harmonic vibrations (cm^-1): 20, 34, 53, 84, 122, 141, 192, 209, 245, 266, 274, 319, 329, 381, 406, 439, 456, 480, 545, 566, 606, 624, 684, 692, 799, 804, 848, 912, 935, 992, 1000, 1015, 1098, 1102, 1107, 1137, 1148, 1171, 1183, 1190, 1206, 1238, 1287, 1293, 1330, 1404, 1422, 1447, 1467, 1487, 1501, 1502, 1514, 1528, 1624, 1629, 3000, 3019, 3058, 3076, 3153, 3198, 3214, 3220, 3225, 3586
Zero-point energy: 4.912 eV
Entropy at 298.15 K (vibrations below 60 cm^-1 counted as 60): 494.7 J/(mol K)
Rotational constants (GHz): 0.721, 0.422, 0.328

24
COCNS(=O)(=O)c1cccc(Cl)c1
O 0.190 -0.900 -3.162
H 2.307 -0.171 -1.990
H -2.686 0.827 1.752
C 2.076 -0.465 -0.977
C 3.049 -0.465 0.015
H -1.413 1.939 2.300
H -0.558 1.370 -2.206
S -0.466 -0.838 -1.899
C -2.012 1.013 -0.756
C 2.737 -0.872 1.307
O -1.242 1.374 0.368
H 4.057 -0.154 -0.218
H -2.657 0.162 -0.529
C -2.067 1.684 1.472
H -0.546 -1.636 0.851
Cl 1.054 -1.800 3.202
C 0.788 -0.876 -0.657
O -1.479 -1.763 -1.510
C 0.454 -1.300 0.624
H 3.485 -0.875 2.085
H -2.630 1.858 -1.075
C 1.442 -1.288 1.596
N -1.161 0.645 -1.845
H -2.720 2.533 1.252

## COCNS(=O)(=O)c1cccc(N(C)C)c1, C10H16N2O3S

Harmonic vibrations (cm^-1): 24, 31, 40, 61, 102, 123, 130, 140, 169, 194, 203, 216, 267, 283, 291, 307, 364, 384, 412, 434, 456, 470, 507, 534, 551, 586, 600, 631, 697, 700, 794, 823, 867, 881, 897, 955, 984, 989, 1011, 1063, 1087, 1109, 1111, 1127, 1136, 1156, 1168, 1185, 1192, 1201, 1215, 1235, 1270, 1335, 1342, 1350, 1386, 1396, 1429, 1450, 1455, 1471, 1485, 1488, 1495, 1498, 1502, 1503, 1517, 1519, 1530, 1542, 1616, 1650, 2990, 2997, 3021, 3038, 3089, 3090, 3097, 3118, 3138, 3147, 3155, 3191, 3218, 3226, 3234, 3605
Zero-point energy: 7.171 eV
Entropy at 298.15 K (vibrations below 60 cm^-1 counted as 60): 550.4 J/(mol K)
Rotational constants (GHz): 0.765, 0.288, 0.243

32
COCNS(=O)(=O)c1cccc(N(C)C)c1
H -3.945 1.414 -0.419
C 1.851 0.136 -1.709
N 2.207 -1.189 1.466
H 2.287 -0.863 4.063
H 1.537 -2.037 5.173
C -0.297 0.334 -2.808
H 2.920 -0.004 -1.740
H -0.584 0.849 0.541
H 2.907 -1.729 0.982
H -2.459 2.322 -0.083
C 1.040 -1.892 1.969
C 1.415 -1.491 4.243
H 1.540 -0.053 -3.819
S 2.147 0.368 0.991
C 1.207 0.385 -0.503
H -0.857 0.323 -3.729
H -2.676 0.680 0.545
C -3.023 1.062 -2.748
H -2.926 0.244 -3.459
H -4.079 1.177 -2.523
H 0.218 -1.173 2.008
H 0.530 -0.853 4.301
O 3.490 0.720 0.669
C -2.868 1.330 -0.307
N -2.318 0.760 -1.520
C -0.160 0.615 -0.422
C -0.949 0.576 -1.585
O 1.263 -2.463 3.220
O 1.391 1.067 1.980
H -2.664 1.981 -3.225
C 1.073 0.118 -2.859
H 0.781 -2.714 1.306

## COCNS(=O)(=O)c1cccc(O)c1, C8H11NO4S

Harmonic vibrations (cm^-1): 28, 33, 43, 99, 135, 167, 196, 217, 232, 278, 304, 346, 356, 377, 410, 448, 456, 471, 530, 536, 579, 599, 625, 697, 711, 806, 857, 884, 918, 919, 956, 997, 1013, 1062, 1094, 1111, 1117, 1167, 1177, 1184, 1200, 1204, 1235, 1288, 1340, 1345, 1350, 1399, 1429, 1457, 1481, 1486, 1497, 1503, 1516, 1527, 1642, 1652, 3023, 3039, 3098, 3118, 3158, 3186, 3196, 3212, 3218, 3612, 3838
Zero-point energy: 5.293 eV
Entropy at 298.15 K (vibrations below 60 cm^-1 counted as 60): 489.0 J/(mol K)
Rotational constants (GHz): 1.067, 0.381, 0.334

25
COCNS(=O)(=O)c1cccc(O)c1
O -1.566 -0.704 1.250
C 0.178 0.380 3.990
N 0.879 -0.788 1.416
S -0.438 -1.322 0.630
O 1.304 0.711 3.192
C -0.117 0.399 -3.548
H -0.049 0.830 -4.536
O -1.507 2.198 -2.951
H 1.108 -1.295 -3.992
C 0.528 -0.789 -3.234
H 1.707 -1.339 1.250
C -0.995 0.515 -1.303
C -0.882 1.047 -2.583
H 0.482 0.512 5.023
H -2.020 2.531 -2.211
H 0.904 -2.277 -1.713
C 1.047 0.594 1.828
C 0.426 -1.341 -1.961
C -0.333 -0.672 -1.009
H 0.134 1.127 1.552
O -0.290 -2.737 0.545
H 1.902 1.036 1.322
H -0.134 -0.650 3.824
H -0.661 1.043 3.764
H -1.607 0.991 -0.548

## COCNS(=O)(=O)c1cccc(OC(C)=O)c1, C10H13NO5S

Harmonic vibrations (cm^-1): 22, 26, 38, 45, 59, 84, 90, 107, 139, 181, 202, 215, 268, 276, 296, 334, 354, 378, 407, 449, 453, 464, 530, 537, 574, 590, 603, 612, 676, 699, 726, 808, 855, 878, 916, 930, 950, 956, 1000, 1017, 1032, 1059, 1071, 1098, 1106, 1117, 1168, 1178, 1184, 1201, 1235, 1243, 1250, 1303, 1338, 1341, 1400, 1410, 1431, 1456, 1463, 1480, 1486, 1487, 1496, 1501, 1514, 1516, 1640, 1641, 1824, 3024, 3047, 3069, 3098, 3127, 3145, 3155, 3187, 3197, 3212, 3219, 3227, 3609
Zero-point energy: 6.306 eV
Entropy at 298.15 K (vibrations below 60 cm^-1 counted as 60): 567.7 J/(mol K)
Rotational constants (GHz): 0.593, 0.291, 0.219

30
COCNS(=O)(=O)c1cccc(OC(C)=O)c1
H -0.202 3.336 -4.124
C -0.926 2.612 -3.757
H -2.331 -2.687 2.656
C 2.659 1.119 -1.289
H -3.397 -1.818 1.537
C 0.681 -0.204 -0.856
H 3.148 1.875 -1.885
C -1.373 -0.280 2.150
S 0.488 -1.994 1.185
H -1.631 -0.336 1.090
H 3.173 -1.011 1.309
O 0.753 1.388 -2.670
N -0.223 -1.142 2.368
C 1.348 0.773 -1.578
H -1.124 0.745 2.412
O -0.555 -2.531 0.375
H -1.884 3.091 -3.594
C -0.439 2.027 -2.469
C -3.042 -1.866 2.569
H 0.379 -0.944 3.152
H -0.329 -0.492 -1.104
O -2.456 -0.632 2.952
H -1.016 1.827 -4.504
C 3.322 0.474 -0.250
C 2.672 -0.494 0.504
H -3.880 -2.032 3.238
O -0.983 2.096 -1.404
C 1.354 -0.816 0.193
O 1.462 -2.814 1.825
H 4.350 0.727 -0.033

## COCNS(=O)(=O)c1ccccc1, C8H11NO3S

Harmonic vibrations (cm^-1): 39, 56, 70, 116, 136, 189, 198, 226, 280, 319, 354, 399, 407, 441, 450, 497, 546, 602, 622, 642, 701, 730, 765, 821, 862, 944, 950, 996, 1013, 1016, 1046, 1068, 1099, 1104, 1122, 1172, 1176, 1185, 1198, 1206, 1229, 1325, 1337, 1347, 1399, 1423, 1458, 1478, 1481, 1496, 1501, 1517, 1517, 1632, 1637, 2999, 3032, 3061, 3148, 3161, 3187, 3198, 3206, 3214, 3225, 3607
Zero-point energy: 5.181 eV
Entropy at 298.15 K (vibrations below 60 cm^-1 counted as 60): 464.1 J/(mol K)
Rotational constants (GHz): 0.985, 0.666, 0.507

24
COCNS(=O)(=O)c1ccccc1
N 0.241 -0.449 2.181
H 2.601 1.127 -0.539
H 0.138 -0.810 -3.315
C -1.892 1.326 -1.633
C -0.376 -0.986 -1.244
C -1.166 0.777 -2.686
H 0.203 -1.881 -1.073
H 1.693 -1.887 1.935
H 1.124 1.399 0.397
H -2.488 2.213 -1.789
C -1.097 -0.422 -0.197
H 2.714 1.438 1.207
H -1.194 1.244 -3.660
C -0.414 -0.379 -2.493
H -2.436 1.122 0.445
C 2.124 0.957 0.421
C -1.862 0.725 -0.380
S -1.017 -1.152 1.407
H 0.046 0.491 2.488
H 2.223 -0.344 2.664
O 2.071 -0.441 0.614
O -0.664 -2.523 1.247
C 1.609 -0.807 1.886
O -2.181 -0.735 2.117

## COc1cccc(S(=O)(=O)NCBr)c1, C8H10BrNO3S

Harmonic vibrations (cm^-1): 16, 34, 53, 96, 115, 137, 206, 223, 249, 260, 284, 319, 342, 392, 446, 456, 476, 513, 534, 568, 573, 607, 626, 695, 704, 787, 805, 884, 896, 918, 953, 996, 1010, 1078, 1098, 1124, 1147, 1178, 1183, 1203, 1217, 1229, 1288, 1293, 1312, 1361, 1406, 1457, 1462, 1485, 1492, 1508, 1517, 1524, 1629, 1648, 3027, 3099, 3132, 3165, 3196, 3210, 3212, 3218, 3237, 3593
Zero-point energy: 4.904 eV
Entropy at 298.15 K (vibrations below 60 cm^-1 counted as 60): 497.1 J/(mol K)
Rotational constants (GHz): 0.514, 0.416, 0.307

24
COc1cccc(S(=O)(=O)NCBr)c1
Br -0.346 -1.051 2.688
C 0.867 0.459 -0.343
H 2.474 -2.071 -1.878
C 0.229 0.825 2.999
H 2.220 0.772 2.389
H -0.631 1.441 2.768
O -1.936 -1.358 -1.844
H 2.946 -0.045 -0.501
C 1.935 -0.321 -0.761
H -3.918 -1.055 -1.792
H -3.078 -0.564 -0.305
N 1.341 1.242 2.233
O 0.008 2.648 0.729
C 0.360 -1.768 -1.876
C 1.663 -1.445 -1.536
C -3.030 -0.577 -1.394
C -0.452 0.167 -0.682
H -2.965 0.445 -1.771
O 2.469 2.351 0.386
S 1.181 1.837 0.704
H 0.136 -2.640 -2.473
H -1.239 0.819 -0.339
H 0.466 0.849 4.054
C -0.701 -0.962 -1.455